Vibrations (calculated, isolated molecules, harmonic):

O=S(=O)(CC#CO[C@@H]1CCN[C@H]2OCC[C@H]12)c1ccnnn1, C13H16N4O4S

Vibrational wavenumbers, cm⁻¹: 23, 32, 38, 55, 74, 87, 105, 126, 138, 164, 167, 212, 224, 263, 271, 289, 298, 322, 334, 355, 365, 379, 417, 435, 472, 483, 514, 535, 551, 579, 595, 676, 681, 726, 735, 775, 782, 798, 818, 848, 870, 876, 881, 894, 903, 939, 949, 952, 998, 1008, 1014, 1016, 1053, 1083, 1096, 1118, 1129, 1137, 1152, 1162, 1165, 1186, 1190, 1213, 1218, 1240, 1252, 1263, 1283, 1298, 1317, 1320, 1331, 1352, 1366, 1379, 1386, 1388, 1393, 1408, 1414, 1420, 1434, 1445, 1470, 1486, 1500, 1506, 1532, 1570, 1591, 2346, 3006, 3030, 3035, 3053, 3060, 3065, 3075, 3092, 3102, 3111, 3113, 3123, 3134, 3215, 3226, 3480
Zero-point energy: 8.093 eV
Entropy at 298.15 K (vibrations below 60 cm^-1 counted as 60): 600.9 J/(mol K)
Rotational constants (GHz): 0.384, 0.253, 0.223

O=S(=O)(CC#Cc1ccccc1Cl)CO[C@@]12CCC[C@@H]1CC2, C17H19ClO3S

Vibrational wavenumbers, cm⁻¹: 13, 21, 36, 49, 58, 73, 86, 100, 115, 148, 169, 182, 236, 251, 255, 263, 278, 288, 329, 366, 381, 386, 389, 404, 446, 459, 488, 499, 542, 554, 559, 568, 587, 651, 680, 718, 730, 740, 760, 768, 816, 828, 844, 852, 882, 890, 893, 918, 956, 967, 968, 969, 993, 999, 1002, 1008, 1037, 1054, 1064, 1090, 1094, 1139, 1152, 1165, 1166, 1177, 1177, 1194, 1215, 1220, 1234, 1238, 1255, 1258, 1267, 1277, 1286, 1298, 1300, 1320, 1323, 1340, 1350, 1359, 1360, 1395, 1437, 1471, 1472, 1480, 1488, 1494, 1496, 1512, 1515, 1608, 1639, 2307, 3020, 3036, 3041, 3046, 3063, 3067, 3070, 3088, 3092, 3101, 3110, 3111, 3121, 3130, 3137, 3193, 3202, 3213, 3219
Zero-point energy: 8.939 eV
Entropy at 298.15 K (vibrations below 60 cm^-1 counted as 60): 626.2 J/(mol K)
Rotational constants (GHz): 0.306, 0.195, 0.151

O=S(=O)(CC#Cc1ncc[nH]1)[C@@H]1CCCO[C@@]1(Cl)C(F)F, C12H13ClF2N2O3S

Vibrational wavenumbers, cm⁻¹: 22, 31, 47, 52, 66, 90, 99, 131, 154, 162, 176, 198, 223, 236, 268, 275, 303, 309, 330, 346, 392, 404, 438, 452, 463, 494, 523, 536, 540, 563, 580, 586, 621, 648, 720, 754, 755, 767, 807, 851, 879, 893, 901, 916, 926, 935, 958, 1021, 1052, 1059, 1081, 1101, 1109, 1112, 1126, 1140, 1161, 1172, 1185, 1186, 1191, 1213, 1255, 1270, 1289, 1303, 1319, 1349, 1371, 1378, 1385, 1401, 1405, 1420, 1426, 1444, 1450, 1493, 1494, 1501, 1525, 1578, 2313, 3062, 3063, 3070, 3082, 3100, 3115, 3134, 3138, 3141, 3151, 3264, 3288, 3657
Zero-point energy: 6.842 eV
Entropy at 298.15 K (vibrations below 60 cm^-1 counted as 60): 604.0 J/(mol K)
Rotational constants (GHz): 0.418, 0.195, 0.165